Enthalpies of homolysis (computed, isolated molecules, 298.15 K, machine-learned potential, ±0.5 kcal/mol)

**C#CCCC(O)(S)C#N**

bond  radicals formed                           enthalpy of homolysis (kcal/mol)
C-S   C#CCC[C](O)C#N + [SH] (sulfanyl radical)  60.0
C-C   C#CC[CH2] + N#C[C](O)S                    78.0
C-O   C#CCC[C](S)C#N + [OH] (hydroxyl radical)  80.4
C-C   C#C[CH2] + [CH2]C(O)(S)C#N                81.2
S-H   C#CCCC(O)([S])C#N + [H] (hydrogen atom)   88.9
C-H   C#C[CH]CC(O)(S)C#N + [H] (hydrogen atom)  89.3
C-H   C#CC[CH]C(O)(S)C#N + [H] (hydrogen atom)  100.7
O-H   C#CCCC([O])(S)C#N + [H] (hydrogen atom)   104.4
C-C   C#CCC[C](O)S + [C]#N                      107.0
C-C   [C]#C + [CH2]CC(O)(S)C#N                  125.1
C-H   [C]#CCCC(O)(S)C#N + [H] (hydrogen atom)   133.5

**C=CC1CCCC1S**

bond  radicals formed                          enthalpy of homolysis (kcal/mol)
C-S   C=CC1[CH]CCC1 + [SH] (sulfanyl radical)  72.9
C-H   C=C[C]1CCCC1S + [H] (hydrogen atom)      81.9
S-H   C=CC1CCCC1[S] + [H] (hydrogen atom)      88.0
C-H   C=CC1CCC[C]1S + [H] (hydrogen atom)      90.6
C-H   C=CC1C[CH]CC1S + [H] (hydrogen atom)     96.4
C-H   C=CC1[CH]CCC1S + [H] (hydrogen atom)     96.9
C-H   C=CC1CC[CH]C1S + [H] (hydrogen atom)     97.1
C-C   [CH]=C (vinyl radical) + SC1[CH]CCC1     97.9
C-H   C=[C]C1CCCC1S + [H] (hydrogen atom)      108.1
C-H   [CH]=CC1CCCC1S + [H] (hydrogen atom)     111.6

**O=CN1CCC(F)CC1**

bond  radicals formed                          enthalpy of homolysis (kcal/mol)
C-H   O=CN1[CH]CC(F)CC1 + [H] (hydrogen atom)  94.0
C-H   O=[C]N1CCC(F)CC1 + [H] (hydrogen atom)   94.2
C-N   [CH]=O (formyl radical) + FC1CC[N]CC1    94.7
C-H   O=CN1CC[C](F)CC1 + [H] (hydrogen atom)   98.9
C-H   O=CN1C[CH]C(F)CC1 + [H] (hydrogen atom)  101.6
C-F   O=CN1CC[CH]CC1 + [F] (fluorine atom)     115.0